# Conformers, computed (gas phase, atoms numbered as in the SMILES, hydrogens last, ±0.1 kcal/mol)

## NS(=O)(=O)[C@@H]1C[C@@H](Br)[C@@H](CCO)[C@@H]1/N=C/c1ccccn1

conformer: shape | energy above the lowest (kcal/mol)
1: H22-N1-S2-O3 35°; N1-S2-C5-C6 69°; C7-C9-C10-C11 -66°; C9-C10-C11-O12 61°; C10-C11-O12-H33 56°; hydrogen bond N1-H···N14 2.14 Å | 0.00
2: H22-N1-S2-O3 38°; N1-S2-C5-C6 63°; C7-C9-C10-C11 -66°; C9-C10-C11-O12 59°; C10-C11-O12-H33 53°; hydrogen bond N1-H···N14 2.22 Å | 1.14
3: H22-N1-S2-O3 -33°; N1-S2-C5-C6 67°; C7-C9-C10-C11 -154°; C9-C10-C11-O12 63°; C10-C11-O12-H33 -179° | 1.55
4: H22-N1-S2-O3 -122°; N1-S2-C5-C6 -67°; C7-C9-C10-C11 -55°; C9-C10-C11-O12 -55°; C10-C11-O12-H33 -176° | 2.22
5: H22-N1-S2-O3 38°; N1-S2-C5-C6 62°; C7-C9-C10-C11 -59°; C9-C10-C11-O12 -177°; C10-C11-O12-H33 62°; hydrogen bond N1-H···N14 2.25 Å | 2.75

## NS(=O)(=O)[C@@H]1C[C@@H](Br)[C@@H](CCO)[C@@H]1/N=C\c1ccccn1

1: H22-N1-S2-O3 165°; N1-S2-C5-C6 62°; C7-C9-C10-C11 -169°; C9-C10-C11-O12 59°; C10-C11-O12-H33 -171°; hydrogen bond N1-H···N14 2.12 Å | 0.00
2: H22-N1-S2-O3 -36°; N1-S2-C5-C6 65°; C7-C9-C10-C11 -60°; C9-C10-C11-O12 -178°; C10-C11-O12-H33 59°; hydrogen bond N1-H···N14 2.23 Å | 0.80
3: H22-N1-S2-O3 92°; N1-S2-C5-C6 69°; C7-C9-C10-C11 -59°; C9-C10-C11-O12 -64°; C10-C11-O12-H33 68°; hydrogen bond N1-H···N14 2.30 Å | 0.86
4: H22-N1-S2-O3 -113°; N1-S2-C5-C6 -175°; C7-C9-C10-C11 -146°; C9-C10-C11-O12 -71°; C10-C11-O12-H33 49°; hydrogen bond O12-H···N14 1.94 Å | 1.18
5: H22-N1-S2-O3 -106°; N1-S2-C5-C6 -177°; C7-C9-C10-C11 -59°; C9-C10-C11-O12 -175°; C10-C11-O12-H33 -177° | 2.95

## NS(=O)(=O)[C@@H]1C[C@@H](Br)[C@@H](CCO)[C@H]1/N=C/c1ccccn1

1: H22-N1-S2-O3 -124°; N1-S2-C5-C6 -62°; C7-C9-C10-C11 -66°; C9-C10-C11-O12 61°; C10-C11-O12-H33 52° | 0.00
2: H22-N1-S2-O3 -1°; N1-S2-C5-C6 54°; C7-C9-C10-C11 54°; C9-C10-C11-O12 58°; C10-C11-O12-H33 21°; hydrogen bond O12-H···N14 1.95 Å | 0.32
3: H22-N1-S2-O3 4°; N1-S2-C5-C6 61°; C7-C9-C10-C11 -168°; C9-C10-C11-O12 59°; C10-C11-O12-H33 178° | 0.51
4: H22-N1-S2-O3 136°; N1-S2-C5-C6 -65°; C7-C9-C10-C11 -58°; C9-C10-C11-O12 -63°; C10-C11-O12-H33 78° | 1.77
5: H22-N1-S2-O3 -123°; N1-S2-C5-C6 -63°; C7-C9-C10-C11 -64°; C9-C10-C11-O12 -177°; C10-C11-O12-H33 -176° | 2.85

## NS(=O)(=O)[C@@H]1C[C@@H](Br)[C@H](CCO)[C@H]1/N=C\c1ccccn1

1: H22-N1-S2-O3 -173°; N1-S2-C5-C6 178°; C7-C9-C10-C11 66°; C9-C10-C11-O12 54°; C10-C11-O12-H33 -84°; hydrogen bond N1-H···N21 1.97 Å | 0.00
2: H22-N1-S2-O3 -176°; N1-S2-C5-C6 -167°; C7-C9-C10-C11 -178°; C9-C10-C11-O12 -45°; C10-C11-O12-H33 74°; hydrogen bond N1-H···N21 2.00 Å; hydrogen bond O12-H···N14 2.17 Å | 2.03
3: H22-N1-S2-O3 45°; N1-S2-C5-C6 173°; C7-C9-C10-C11 75°; C9-C10-C11-O12 177°; C10-C11-O12-H33 67°; hydrogen bond N1-H···N21 1.99 Å | 3.52
4: H22-N1-S2-O3 63°; N1-S2-C5-C6 -169°; C7-C9-C10-C11 68°; C9-C10-C11-O12 -179°; C10-C11-O12-H33 -61° | 4.60
5: H22-N1-S2-O3 -31°; N1-S2-C5-C6 63°; C7-C9-C10-C11 67°; C9-C10-C11-O12 180°; C10-C11-O12-H33 -65°; hydrogen bond N1-H···N21 2.06 Å | 5.00

## NN1CC[C@@H](Br)C1

conformer: shape; energy above the lowest (kcal/mol)
1: H8-N1-N2-C3 -36°; 0.00
2: H8-N1-N2-C3 -161°; 0.59
3: H8-N1-N2-C3 -87°; 1.49
4: H8-N1-N2-C3 70°; 2.25
5: H8-N1-N2-C3 -179°; 2.36

## O=C1CCC(S)CC1

1: C4-C5-S6-H14 62°; 0.00
2: C4-C5-S6-H14 -58°; 0.26
3: C4-C5-S6-H14 -173°; 0.41
4: C4-C5-S6-H14 63°; 0.79
5: C4-C5-S6-H14 -65°; 3.86